Isomers (computed, gas phase, 298.15 K, machine-learned potential, ±0.3 kcal/mol)

C15H30N2O2:

isomer: enthalpy above the lowest of these (kcal/mol)
- CN(C)[C@]1(C(C)(C)C)CCC[C@H]2OC[C@@H](NO)C[C@H]21: 0.0
- CN(C)[C@]1(C(C)(C)C)CCC[C@H]2OC[C@H](NO)C[C@@H]21: 1.7
- CN(C)[C@]1(C(C)(C)C)CCC[C@H]2OC[C@@H](NO)C[C@@H]21: 4.4
- CN(C)[C@]1(C(C)(C)C)CCC[C@@H]2OC[C@H](NO)C[C@H]21: 9.2

C14H14N2O:

- C=C[C@H](N/C=C/[C@H]1CO1)c1ccc(C#N)cc1: 0.0
- C=C[C@H](N/C=C\[C@H]1CO1)c1ccc(C#N)cc1: 0.2
- C=C[C@H](N/C=C\[C@@H]1CO1)c1ccc(C#N)cc1: 0.4
- C=C[C@H](N/C=C/[C@@H]1CO1)c1ccc(C#N)cc1: 0.7

C6H12O2:

- O[C@H]1CCCC[C@@H]1O: 0.0
- C[C@H](CC=O)CCO: 12.0
- C[C@H](C=O)CCCO: 13.1
- C[C@H]1C[C@@H](CO)CO1: 13.7
- OC[C@H]1CCCOC1: 15.6
- COC(C)(C)CC=O: 19.8
- CO[C@H]1CCO[C@@H]1C: 23.4
- CCC[C@H](C=O)OC: 23.9

C18H25NO:

- CC(=O)c1ccccc1NC[C@]12CCCC[C@H]1CCC2: 0.0
- CC(=O)c1ccccc1NC[C@]12CCCC[C@@H]1CCC2: 2.1